Calculated positions (Å), a molecule relaxed and distorted. Atoms in the order of the SMILES, hydrogens last

FC[C@@H]1C[C@H]1c1ccc(C(F)(F)F)cc1

Relaxed:
atom x y z
F1 3.719 -2.609 1.849
C2 2.807 -2.484 0.808
C3 1.832 -1.397 1.104
C4 0.662 -1.691 1.986
C5 0.449 -1.510 0.504
C6 -0.239 -0.311 -0.030
C7 -0.140 0.938 0.588
C8 -0.791 2.045 0.065
C9 -1.556 1.917 -1.089
C10 -2.212 3.124 -1.686
F11 -2.538 4.029 -0.756
F12 -1.404 3.745 -2.561
F13 -3.330 2.812 -2.351
C14 -1.668 0.684 -1.717
C15 -1.012 -0.419 -1.186
H16 2.295 -3.442 0.704
H17 3.377 -2.281 -0.098
H18 2.246 -0.398 1.145
H19 0.303 -0.907 2.635
H20 0.577 -2.691 2.383
H21 0.256 -2.416 -0.057
H22 0.448 1.054 1.489
H23 -0.710 3.004 0.555
H24 -2.266 0.583 -2.610
H25 -1.104 -1.380 -1.675

5.049 eV higher:
atom x y z
F1 3.748 -2.518 1.863
C2 2.787 -2.572 0.789
C3 1.878 -1.425 1.011
C4 0.624 -1.670 2.026
C5 0.447 -1.554 0.525
C6 -0.335 -0.311 0.073
C7 -0.058 0.928 0.683
C8 -0.740 2.150 -0.015
C9 -1.517 1.949 -1.059
C10 -2.076 3.119 -1.673
F11 -2.635 3.997 -0.768
F12 -1.333 3.726 -2.592
F13 -3.325 2.751 -2.457
C14 -1.627 0.660 -1.738
C15 -0.954 -0.506 -1.141
H16 2.340 -3.356 0.759
H17 3.363 -2.247 -0.051
H18 2.168 -0.448 1.289
H19 0.352 -0.900 2.618
H20 0.561 -2.518 2.449
H21 0.229 -2.270 -0.055
H22 0.456 1.070 1.418
H23 -0.695 3.041 0.456
H24 -2.282 0.568 -2.608
H25 -1.023 -1.455 -1.681